## Computed reaction enthalpies from bond strengths (isolated molecules, 298.15 K, bond dissociation enthalpies in kJ/mol, ±3 kJ/mol)

C=CC(C=O)OC(=O)Cc1ccc(N)cc1 + hydrogen, [H][H] -> Nc1ccc(CC(=O)OCC=O)cc1 + ethylene, C=C; broken C-C in C=CC(C=O)OC(=O)Cc1ccc(N)cc1 373.0, H-H in hydrogen, [H][H] 435.4; formed C-H in Nc1ccc(CC(=O)OCC=O)cc1 371.0, C-H in ethylene, C=C 462.1; ΔH 808.4 - 833.1 = -24.7 kJ/mol

C=CC(CC#N)OC(=O)CC(F)(F)F + chloromethane, CCl -> CCC#N + C=CC(Cl)OC(=O)CC(F)(F)F; broken C-C in C=CC(CC#N)OC(=O)CC(F)(F)F 283.8, C-Cl in chloromethane, CCl 349.7; formed C-C in CCC#N 350.1, C-Cl in C=CC(Cl)OC(=O)CC(F)(F)F 285.5; ΔH 633.5 - 635.6 = -2.1 kJ/mol

C=CC(CC#N)OC(=O)CC1CO1 + hydrogen chloride, Cl -> chloromethyloxirane, ClCC1CO1 + C=CC(CC#N)OC=O; broken C-C in C=CC(CC#N)OC(=O)CC1CO1 383.2, Cl-H in hydrogen chloride, Cl 431.1; formed C-Cl in chloromethyloxirane, ClCC1CO1 340.8, C-H in C=CC(CC#N)OC=O 415.7; ΔH 814.3 - 756.5 = 57.8 kJ/mol